**Bonds broken and formed, computed (isolated molecules, 298.15 K, bond dissociation enthalpies in kcal/mol, from a machine-learned potential, ±0.5 kcal/mol)**

CC(C)(CC1CC1)C(=O)O + N -> CC(C)(CC1CC1)C(N)=O + O
Broken: C-O in CC(C)(CC1CC1)C(=O)O 108.3, N-H in N 107.2
Formed: C-N in CC(C)(CC1CC1)C(N)=O 97.5, O-H in O 118.6
ΔH = 215.5 - 216.1 = -0.6 kcal/mol